Effects of one substituent, calculated (gas phase, 298.15 K, from a machine-learned potential, ±2 kJ/mol)

Bond dissociation enthalpy

| substituent | molecule | product | bond dissociation enthalpy (kJ/mol) |
| --- | --- | --- | --- |
| hydroxy | O=C(CCO)OCO | O=C([CH]CO)OCO + [H] | 393.7 |
| benzyl | O=C(CCO)OCCc1ccccc1 | O=C([CH]CO)OCCc1ccccc1 + [H] | 402.7 |
| methylthio | CSCOC(=O)CCO | CSCOC(=O)[CH]CO + [H] | 402.8 |
| aminomethyl | NCCOC(=O)CCO | NCCOC(=O)[CH]CO + [H] | 402.8 |
| phenyl | O=C(CCO)OCc1ccccc1 | O=C([CH]CO)OCc1ccccc1 + [H] | 403.0 |
| hydroxymethyl | O=C(CCO)OCCO | O=C([CH]CO)OCCO + [H] | 403.5 |
| formyl | O=CCOC(=O)CCO | O=CCOC(=O)[CH]CO + [H] | 404.1 |
| methoxycarbonyl | COC(=O)COC(=O)CCO | COC(=O)COC(=O)[CH]CO + [H] | 409.5 |

Proton affinity

| substituent | molecule | product | proton affinity (kJ/mol) |
| --- | --- | --- | --- |
| 4-chlorophenyl | C=C(C)CC(=O)OC(C)Cc1ccc(Cl)cc1 | C=C(C)CC(=[OH+])OC(C)Cc1ccc(Cl)cc1 | 861.3 |
| H | C=C(C)CC(=O)OC(C)C | C=C(C)CC(=[OH+])OC(C)C | 870.9 |
| allyl | C=CCCC(C)OC(=O)CC(=C)C | C=CCCC(C)OC(=[OH+])CC(=C)C | 877.7 |
| cyclobutyl | C=C(C)CC(=O)OC(C)CC1CCC1 | C=C(C)CC(=[OH+])OC(C)CC1CCC1 | 877.8 |
| phenyl | C=C(C)CC(=O)OC(C)Cc1ccccc1 | C=C(C)CC(=[OH+])OC(C)Cc1ccccc1 | 882.7 |
| 2-oxopropyl | C=C(C)CC(=O)OC(C)CCC(C)=O | C=C(C)CC(=[OH+])OC(C)CCC(C)=O | 900.6 |

| substituent | molecule | product | proton affinity (kJ/mol) |
| --- | --- | --- | --- |
| cyano | CCCNC(=O)C(N)C#N | CCCNC(=[OH+])C(N)C#N | 886.7 |
| methylsulfonyl | CCCNC(=O)C(N)S(C)(=O)=O | CCCNC(=[OH+])C(N)S(C)(=O)=O | 908.8 |
| mercapto | CCCNC(=O)C(N)S | CCCNC(=[OH+])C(N)S | 920.4 |
| ethynyl | C#CC(N)C(=O)NCCC | C#CC(N)C(=[OH+])NCCC | 930.9 |
| acetamido | CCCNC(=O)C(N)NC(C)=O | CCCNC(=[OH+])C(N)NC(C)=O | 937.6 |
| vinyl | C=CC(N)C(=O)NCCC | C=CC(N)C(=[OH+])NCCC | 939.3 |
| hydroxymethyl | CCCNC(=O)C(N)CO | CCCNC(=[OH+])C(N)CO | 939.8 |
| cyclobutyl | CCCNC(=O)C(N)C1CCC1 | CCCNC(=[OH+])C(N)C1CCC1 | 951.3 |